**Calculated torsional energies (gas phase, the rest relaxed at each angle, atoms numbered as in the SMILES, hydrogens last, from a machine-learned potential, ±0.4 kJ/mol)**

**CC(=S)OC[SiH3]**

C1-C2-O4-C5 angle (degrees): energy (kJ/mol)
-150: 12
-120: 39
-90: 54
-60: 49
-30: 36
0: 32
30: 36
60: 49
90: 54
120: 39
150: 12
180: 0

**CC(=O)[C@@H]1O[C@@H]1c1ccccc1**

C1-C2-C4-O5 angle (degrees): energy (kJ/mol)
-150: 11
-120: 21
-90: 22
-60: 14
-30: 6
0: 0
30: 3
60: 11
90: 20
120: 18
150: 6
180: 5

**CO[C@@H]1C=N1**

C1-O2-C3-C4 angle (degrees): energy (kJ/mol)
-150: 10
-120: 10
-90: 10
-60: 11
-30: 9
0: 6
30: 6
60: 12
90: 10
120: 2
150: 0
180: 5

**CC=C=CC(C)(C)C**

C3-C4-C5-C6 angle (degrees): energy (kJ/mol)
-150: 3
-120: 0
-90: 3
-60: 7
-30: 3
0: 0
30: 3
60: 7
90: 3
120: 0
150: 3
180: 7

**O=C=C/C=C/CF**

C2-C3-C4-C5 angle (degrees): energy (kJ/mol)
-150: 6
-120: 18
-90: 21
-60: 13
-30: 7
0: 6
30: 7
60: 13
90: 21
120: 18
150: 6
180: 0